**Computed bond lengths and angles (isolated molecules, atoms numbered as in the SMILES, hydrogens last)**

OCC[C@@H]1CNCN[C@@H]1CCB(O)O:

| bond | length (Å) |
| --- | --- |
| O1-C2 | 1.422 |
| C2-C3 | 1.515 |
| C3-C4 | 1.530 |
| C4-C5 | 1.533 |
| C5-N6 | 1.461 |
| N6-C7 | 1.456 |
| C7-N8 | 1.456 |
| N8-C9 | 1.466 |
| C9-C10 | 1.522 |
| C10-C11 | 1.528 |
| C11-B12 | 1.574 |
| B12-O13 | 1.370 |
| B12-O14 | 1.363 |
| C9-C4 | 1.540 |
| O1-H15 | 0.958 |
| C2-H16 | 1.093 |
| C2-H17 | 1.094 |
| C3-H18 | 1.091 |
| C3-H19 | 1.094 |
| C4-H20 | 1.092 |
| C5-H21 | 1.094 |
| C5-H22 | 1.089 |
| N6-H23 | 1.013 |
| C7-H24 | 1.093 |
| C7-H25 | 1.088 |
| N8-H26 | 1.014 |
| C9-H27 | 1.097 |
| C10-H28 | 1.094 |
| C10-H29 | 1.092 |
| C11-H30 | 1.093 |
| C11-H31 | 1.096 |
| O13-H32 | 0.957 |
| O14-H33 | 0.960 |

| angle | value (degrees) |
| --- | --- |
| O1-C2-C3 | 108.1 |
| C2-C3-C4 | 114.3 |
| C3-C4-C5 | 113.1 |
| C3-C4-C9 | 112.4 |
| C5-C4-C9 | 107.5 |
| C4-C5-N6 | 113.8 |
| C5-N6-C7 | 110.6 |
| N6-C7-N8 | 116.6 |
| C7-N8-C9 | 111.6 |
| N8-C9-C10 | 109.7 |
| N8-C9-C4 | 112.8 |
| C10-C9-C4 | 114.0 |
| C9-C10-C11 | 112.2 |
| C10-C11-B12 | 114.6 |

O=CCOC(=O)CCCO:

| bond | length (Å) |
| --- | --- |
| O1=C2 | 1.206 |
| C2-C3 | 1.503 |
| C3-O4 | 1.409 |
| O4-C5 | 1.364 |
| C5=O6 | 1.199 |
| C5-C7 | 1.504 |
| C7-C8 | 1.526 |
| C8-C9 | 1.521 |
| C9-O10 | 1.413 |
| C2-H11 | 1.103 |
| C3-H12 | 1.093 |
| C3-H13 | 1.092 |
| C7-H14 | 1.092 |
| C7-H15 | 1.088 |
| C8-H16 | 1.092 |
| C8-H17 | 1.090 |
| C9-H18 | 1.090 |
| C9-H19 | 1.094 |
| O10-H20 | 0.965 |

| angle | value (degrees) |
| --- | --- |
| O1-C2-C3 | 124.9 |
| C2-C3-O4 | 111.4 |
| C3-O4-C5 | 116.2 |
| O4-C5-O6 | 123.1 |
| O4-C5-C7 | 110.7 |
| O6-C5-C7 | 126.1 |
| C5-C7-C8 | 114.7 |
| C7-C8-C9 | 112.1 |
| C8-C9-O10 | 112.7 |

OCC[C@@H]1CCC[C@@H]1O:

| bond | length (Å) |
| --- | --- |
| O1-C2 | 1.430 |
| C2-C3 | 1.514 |
| C3-C4 | 1.522 |
| C4-C5 | 1.527 |
| C5-C6 | 1.529 |
| C6-C7 | 1.544 |
| C7-C8 | 1.535 |
| C8-O9 | 1.421 |
| C8-C4 | 1.539 |
| O1-H10 | 0.958 |
| C2-H11 | 1.092 |
| C2-H12 | 1.094 |
| C3-H13 | 1.092 |
| C3-H14 | 1.092 |
| C4-H15 | 1.098 |
| C5-H16 | 1.090 |
| C5-H17 | 1.092 |
| C6-H18 | 1.091 |
| C6-H19 | 1.088 |
| C7-H20 | 1.088 |
| C7-H21 | 1.089 |
| C8-H22 | 1.092 |
| O9-H23 | 0.963 |

| angle | value (degrees) |
| --- | --- |
| O1-C2-C3 | 108.4 |
| C2-C3-C4 | 115.3 |
| C3-C4-C5 | 113.6 |
| C3-C4-C8 | 116.4 |
| C5-C4-C8 | 102.4 |
| C4-C5-C6 | 103.3 |
| C5-C6-C7 | 104.7 |
| C6-C7-C8 | 106.7 |
| C7-C8-O9 | 107.7 |
| C7-C8-C4 | 104.5 |
| O9-C8-C4 | 111.6 |

CSc1cc2ccc(C(=O)O)cc2o1:

| bond | length (Å) |
| --- | --- |
| C1-S2 | 1.797 |
| S2-C3 | 1.732 |
| C3:C4 | 1.360 |
| C4:C5 | 1.437 |
| C5:C6 | 1.399 |
| C6:C7 | 1.384 |
| C7:C8 | 1.405 |
| C8-C9 | 1.479 |
| C9=O10 | 1.206 |
| C9-O11 | 1.351 |
| C8:C12 | 1.395 |
| C12:C13 | 1.379 |
| C13:O14 | 1.369 |
| O14:C3 | 1.367 |
| C13:C5 | 1.398 |
| C1-H15 | 1.087 |
| C1-H16 | 1.087 |
| C1-H17 | 1.087 |
| C4-H18 | 1.075 |
| C6-H19 | 1.080 |
| C7-H20 | 1.080 |
| O11-H21 | 0.965 |
| C12-H22 | 1.078 |

| angle | value (degrees) |
| --- | --- |
| C1-S2-C3 | 98.4 |
| S2-C3-C4 | 133.8 |
| S2-C3-O14 | 113.8 |
| C4-C3-O14 | 112.4 |
| C3-C4-C5 | 105.6 |
| C4-C5-C6 | 135.4 |
| C4-C5-C13 | 105.8 |
| C6-C5-C13 | 118.9 |
| C5-C6-C7 | 118.3 |
| C6-C7-C8 | 121.3 |
| C7-C8-C9 | 117.6 |
| C7-C8-C12 | 121.4 |
| C9-C8-C12 | 121.0 |
| C8-C9-O10 | 125.0 |

N#CN1CC[C@@H](c2ccccc2)CC1=O:

| bond | length (Å) |
| --- | --- |
| N1#C2 | 1.159 |
| C2-N3 | 1.348 |
| N3-C4 | 1.475 |
| C4-C5 | 1.513 |
| C5-C6 | 1.525 |
| C6-C7 | 1.508 |
| C7:C8 | 1.393 |
| C8:C9 | 1.391 |
| C9:C10 | 1.389 |
| C10:C11 | 1.391 |
| C11:C12 | 1.389 |
| C6-C13 | 1.528 |
| C13-C14 | 1.509 |
| C14=O15 | 1.205 |
| C14-N3 | 1.401 |
| C12:C7 | 1.396 |
| C4-H16 | 1.092 |
| C4-H17 | 1.088 |
| C5-H18 | 1.092 |
| C5-H19 | 1.090 |
| C6-H20 | 1.095 |
| C8-H21 | 1.083 |
| C9-H22 | 1.081 |
| C10-H23 | 1.080 |
| C11-H24 | 1.081 |
| C12-H25 | 1.083 |
| C13-H26 | 1.093 |
| C13-H27 | 1.088 |

| angle | value (degrees) |
| --- | --- |
| N1-C2-N3 | 175.6 |
| C2-N3-C4 | 116.1 |
| C2-N3-C14 | 117.2 |
| C4-N3-C14 | 125.7 |
| N3-C4-C5 | 111.1 |
| C4-C5-C6 | 110.2 |
| C5-C6-C7 | 113.1 |
| C5-C6-C13 | 108.2 |
| C7-C6-C13 | 111.3 |
| C6-C7-C8 | 120.3 |
| C6-C7-C12 | 121.0 |
| C8-C7-C12 | 118.6 |
| C7-C8-C9 | 120.9 |
| C8-C9-C10 | 120.0 |

C/C=C/[C@@H](C=O)C1CC1:

| bond | length (Å) |
| --- | --- |
| C1-C2 | 1.495 |
| C2=C3 | 1.333 |
| C3-C4 | 1.507 |
| C4-C5 | 1.514 |
| C5=O6 | 1.206 |
| C4-C7 | 1.507 |
| C7-C8 | 1.503 |
| C8-C9 | 1.504 |
| C9-C7 | 1.500 |
| C1-H10 | 1.088 |
| C1-H11 | 1.091 |
| C1-H12 | 1.090 |
| C2-H13 | 1.084 |
| C3-H14 | 1.086 |
| C4-H15 | 1.094 |
| C5-H16 | 1.107 |
| C7-H17 | 1.083 |
| C8-H18 | 1.079 |
| C8-H19 | 1.080 |
| C9-H20 | 1.080 |
| C9-H21 | 1.079 |

| angle | value (degrees) |
| --- | --- |
| C1-C2-C3 | 124.0 |
| C2-C3-C4 | 125.6 |
| C3-C4-C5 | 108.0 |
| C3-C4-C7 | 114.5 |
| C5-C4-C7 | 108.9 |
| C4-C5-O6 | 124.7 |
| C4-C7-C8 | 118.6 |
| C4-C7-C9 | 119.2 |
| C8-C7-C9 | 60.1 |
| C7-C8-C9 | 59.9 |
| C8-C9-C7 | 60.0 |